**Tautomeric equilibria, computed (gas phase, 298.15 K, ±2 kJ/mol)**

tautomer A	tautomer B	ΔH (A to B) (kJ/mol)	ΔG (A to B) (kJ/mol)
CP(C)C1CC(=O)OC1=O	CP(C)C1C=C(O)OC1=O	87	85
CP(C)C1CC(=O)OC1=O	CP(C)C1=C(O)OC(=O)C1	75	72
CP(C)C1CC(=O)OC1=O	CP(C)c1cc(O)oc1O	141	134
Cc1ccc(C2CC(=O)OC2=O)cc1	Cc1ccc(-c2cc(O)oc2O)cc1	135	130
Cc1ccc(C2CC(=O)OC2=O)cc1	Cc1ccc(C2C=C(O)OC2=O)cc1	86	84
Cc1ccc(C2CC(=O)OC2=O)cc1	Cc1ccc(C2=C(O)OC(=O)C2)cc1	65	64